## Conformers, calculated (gas phase, atoms numbered as in the SMILES, hydrogens last, machine-learned potential, ±0.1 kcal/mol)

### CC(=O)O[C@@H]1NC(=O)[C@H]1c1ccncc1

conformer: shape | relative energy (kcal/mol)
1: C1-C2-O4-C5 -180°; C2-O4-C5-N6 -69°; C7-C9-C10-C11 147° | 0.00
2: C1-C2-O4-C5 -180°; C2-O4-C5-N6 -69°; C7-C9-C10-C11 50° | 0.36
3: C1-C2-O4-C5 179°; C2-O4-C5-N6 -178°; C7-C9-C10-C11 146° | 0.91

### CC(C)(C)[C@@H]1C(=O)N[C@@H]1B(O)O

1: C1-C2-C5-C6 -67°; N8-C9-B10-O11 -5°; C9-B10-O11-H25 -5°; C9-B10-O12-H26 -178° | 0.00
2: C1-C2-C5-C6 172°; N8-C9-B10-O11 -2°; C9-B10-O11-H25 176°; C9-B10-O12-H26 3° | 2.07
3: C1-C2-C5-C6 -68°; N8-C9-B10-O11 1°; C9-B10-O11-H25 177°; C9-B10-O12-H26 -177° | 4.08

### CC(C)(C)[C@@H]1C(=O)N[C@H]1B(O)O

1: C1-C2-C5-C6 166°; N8-C9-B10-O11 -169°; C9-B10-O11-H25 -177°; C9-B10-O12-H26 -2° | 0.00
2: C1-C2-C5-C6 -74°; N8-C9-B10-O11 171°; C9-B10-O11-H25 -2°; C9-B10-O12-H26 179° | 1.71
3: C1-C2-C5-C6 164°; N8-C9-B10-O11 -173°; C9-B10-O11-H25 2°; C9-B10-O12-H26 -2° | 2.49

### CC(C)(C)[C@@H]1C(=O)N[C@@H]1C(=O)O

1: C1-C2-C5-C6 51°; N8-C9-C10-O11 -2°; C9-C10-O12-H25 -177° | 0.00
2: C1-C2-C5-C6 -67°; N8-C9-C10-O11 173°; C9-C10-O12-H25 -4° | 1.55
3: C1-C2-C5-C6 51°; N8-C9-C10-O11 -3°; C9-C10-O12-H25 2° | 5.06

### CC(C)(C)[C@@H]1C(=O)N[C@@H]1CN

1: C1-C2-C5-C6 50°; N8-C9-C10-N11 67°; C9-C10-N11-H26 71° | 0.00
2: C1-C2-C5-C6 -78°; N8-C9-C10-N11 61°; C9-C10-N11-H26 -76° | 0.54
3: C1-C2-C5-C6 42°; N8-C9-C10-N11 63°; C9-C10-N11-H26 -63° | 0.94
4: C1-C2-C5-C6 39°; N8-C9-C10-N11 165°; C9-C10-N11-H26 70° | 1.77
5: C1-C2-C5-C6 50°; N8-C9-C10-N11 -22°; C9-C10-N11-H26 -68° | 3.23

### CC(C)(C)[C@@H]1C(=O)N[C@H]1OC(F)(F)F

1: C1-C2-C5-C6 167°; N8-C9-O10-C11 -89°; C9-O10-C11-F12 -66° | 0.00
2: C1-C2-C5-C6 -75°; N8-C9-O10-C11 -174°; C9-O10-C11-F12 55° | 1.20
3: C1-C2-C5-C6 167°; N8-C9-O10-C11 -163°; C9-O10-C11-F12 60° | 1.22
4: C1-C2-C5-C6 -74°; N8-C9-O10-C11 79°; C9-O10-C11-F12 74° | 3.21